Calculated reaction enthalpies from bond strengths (gas phase, 298.15 K, bond dissociation enthalpies in kcal/mol, ±0.5 kcal/mol)

CC(C)N1CCOC(F)C1 + hydrogen bromide (Br) → bromomethane (CBr) + CCN1CCOC(F)C1: ΔH 5.9 kcal/mol
  broken: C-C in CC(C)N1CCOC(F)C1 81.4, Br-H in hydrogen bromide (Br) 87.2
  formed: C-Br in bromomethane (CBr) 70.2, C-H in CCN1CCOC(F)C1 92.5